Calculated bonds broken and formed (isolated molecules, 298.15 K, bond dissociation enthalpies in kcal/mol, from a machine-learned potential, ±0.5 kcal/mol)

CCC(=O)OC(C)=O + N -> CN + CC(=O)OC(C)=O
Broken: C-C in CCC(=O)OC(C)=O 85.9, N-H in N 107.2
Formed: C-N in CN 84.2, C-H in CC(=O)OC(C)=O 97.7
ΔH = 193.1 - 181.9 = 11.2 kcal/mol

CCCC(=O)OC(C)=O + BrBr -> CCBr + CC(=O)OC(=O)CBr
Broken: C-C in CCCC(=O)OC(C)=O 84.9, Br-Br in BrBr 46.0
Formed: C-Br in CCBr 70.9, C-Br in CC(=O)OC(=O)CBr 62.8
ΔH = 130.9 - 133.7 = -2.8 kcal/mol

C#CCC(=O)OC(C)C + S -> CC(C)OC(=O)CS + C#C
Broken: C-C in C#CCC(=O)OC(C)C 118.6, S-H in S 90.9
Formed: C-S in CC(C)OC(=O)CS 69.3, C-H in C#C 133.2
ΔH = 209.5 - 202.5 = 7.0 kcal/mol